Calculated positions (Å), relaxed molecules. Atoms in the order of the SMILES, hydrogens last

Positions:
C1 0.657 -0.923 2.441
C2 0.498 0.321 1.597
C3 1.510 0.481 0.458
S4 2.284 -1.045 -0.153
C5 2.935 -0.293 -1.642
O6 1.253 -2.022 -0.609
O7 -0.830 0.284 1.041
C8 -1.306 1.474 0.609
O9 -0.768 2.525 0.837
C10 -2.572 1.326 -0.201
C11 -2.746 -0.050 -0.830
C12 -1.447 -0.507 -1.448
O13 -0.632 0.258 -1.918
O14 -1.272 -1.817 -1.370
H15 -0.054 -0.904 3.265
H16 0.487 -1.819 1.847
H17 1.665 -0.962 2.856
H18 0.566 1.214 2.217
H19 1.048 0.994 -0.383
H20 2.365 1.069 0.803
H21 3.599 0.528 -1.376
H22 3.487 -1.065 -2.171
H23 2.089 0.054 -2.235
H24 -2.525 2.105 -0.957
H25 -3.417 1.555 0.451
H26 -3.511 -0.010 -1.606
H27 -3.053 -0.792 -0.098
H28 -0.305 -1.982 -1.425

Bonds of each atom but hydrogen, with their lengths:
C1: C2 1.512, H15 1.089, H16 1.088, H17 1.091
C2: C1 1.512, C3 1.532, O7 1.440, H18 1.089
C3: C2 1.532, S4 1.817, H19 1.088, H20 1.094
S4: C3 1.817, C5 1.791, O6 1.492
C5: S4 1.791, H21 1.089, H22 1.087, H23 1.090
O6: S4 1.492
O7: C2 1.440, C8 1.353
C8: O7 1.353, O9 1.203, C10 1.510
O9: C8 1.203
C10: C8 1.510, C11 1.523, H24 1.087, H25 1.092
C11: C10 1.523, C12 1.509, H26 1.090, H27 1.087
C12: C11 1.509, O13 1.213, O14 1.324
O13: C12 1.213
O14: C12 1.324, H28 0.983

Double bonds: S4=O6, C8=O9, C12=O13

C2 [C@@H]: H18, C3, O7 clockwise seen from C1

SMILES: C[C@@H](C[S@](C)=O)OC(=O)CCC(=O)O


Positions:
C1 0.834 1.369 3.041
C2 0.375 0.807 1.776
C3 -0.012 0.327 0.740
C4 -0.462 -0.203 -0.557
O5 -1.435 -1.177 -0.289
C6 -1.039 0.943 -1.403
C7 -1.642 0.414 -2.624
N8 -2.147 -0.062 -3.549
O9 0.593 -0.718 -1.319
C10 1.322 -1.764 -0.688
H11 1.731 0.858 3.383
H12 0.066 1.260 3.805
H13 1.062 2.427 2.931
H14 -1.754 -1.501 -1.139
H15 -1.801 1.460 -0.825
H16 -0.242 1.639 -1.653
H17 0.671 -2.598 -0.437
H18 1.812 -1.399 0.216
H19 2.068 -2.081 -1.407

Bonds of each atom but hydrogen, with their lengths:
C1: C2 1.458, H11 1.088, H12 1.089, H13 1.088
C2: C1 1.458, C3 1.206
C3: C2 1.206, C4 1.472
C4: C3 1.472, O5 1.403, C6 1.537, O9 1.400
O5: C4 1.403, H14 0.964
C6: C4 1.537, C7 1.461, H15 1.087, H16 1.087
C7: C6 1.461, N8 1.156
N8: C7 1.156
O9: C4 1.400, C10 1.423
C10: O9 1.423, H17 1.087, H18 1.091, H19 1.083

Triple bonds: C2#C3, C7#N8

SMILES: CC#C[C@@](O)(CC#N)OC


Positions:
C1 -0.127 2.698 -0.301
N2 -0.304 1.296 -0.610
C3 -1.496 0.833 -1.019
C4 -1.794 -0.412 -1.475
C5 -3.166 -0.680 -1.851
O6 -4.105 0.087 -1.802
O7 -3.326 -1.955 -2.296
C8 0.904 0.483 -0.704
Si9 1.292 -0.508 0.867
C10 0.008 -1.827 1.152
C11 1.311 0.670 2.316
C12 2.979 -1.273 0.630
H13 -1.099 3.166 -0.175
H14 0.412 3.210 -1.102
H15 0.438 2.815 0.624
H16 -2.310 1.546 -0.967
H17 -1.077 -1.211 -1.555
H18 -4.262 -2.027 -2.520
H19 0.823 -0.177 -1.573
H20 1.741 1.156 -0.914
H21 0.010 -2.571 0.354
H22 -0.995 -1.400 1.202
H23 0.206 -2.346 2.091
H24 1.525 0.133 3.241
H25 2.070 1.446 2.201
H26 0.341 1.157 2.438
H27 3.746 -0.510 0.484
H28 2.996 -1.934 -0.238
H29 3.261 -1.865 1.500

Bonds of each atom but hydrogen, with their lengths:
C1: N2 1.447, H13 1.086, H14 1.093, H15 1.090
N2: C1 1.447, C3 1.343, C8 1.459
C3: N2 1.343, C4 1.359, H16 1.083
C4: C3 1.359, C5 1.448, H17 1.077
C5: C4 1.448, O6 1.213, O7 1.360
O6: C5 1.213
O7: C5 1.360, H18 0.965
C8: N2 1.459, Si9 1.898, H19 1.094, H20 1.094
Si9: C8 1.898, C10 1.863, C11 1.868, C12 1.867
C10: Si9 1.863, H21 1.091, H22 1.091, H23 1.091
C11: Si9 1.868, H24 1.091, H25 1.092, H26 1.092
C12: Si9 1.867, H27 1.092, H28 1.091, H29 1.089

Double bonds: C3=C4, C5=O6

C3=C4 E: N2 and C5 on opposite sides

SMILES: CN(/C=C/C(=O)O)C[Si](C)(C)C